Torsional profiles of CC(=O)[C@@H]1O[C@@H]1C (computed, isolated molecules, the rest relaxed at each angle, atoms numbered as in the SMILES, hydrogens last, ±0.1 kcal/mol)

C1-C2-C4-O5 angle (degrees),relative energy (kcal/mol)
0,0.3
60,3.4
120,5.4
180,0.9
240,2.9
300,2.0